## Enthalpies of homolysis, calculated (gas phase, 298.15 K, some bonds left out, ±0.02 eV)

### CCOc1cn(CCCl)c(N)c1N(C)C

bond	radicals formed	enthalpy of homolysis (eV)
C-H	CCOc1[c]n(CCCl)c(N)c1N(C)C + hydrogen atom ([H])	4.758
C-O	CC[O] + CN(C)c1[c]cn(CCCl)c1N	4.540
C-N	CCOc1cn(CCCl)[c]c1N(C)C + amino radical ([NH2])	4.392
C-N	CCOc1[c]c(N)n(CCCl)c1 + C[N]C	4.375
C-H	CCOc1cn(C[CH]Cl)c(N)c1N(C)C + hydrogen atom ([H])	4.277
C-H	C[CH]Oc1cn(CCCl)c(N)c1N(C)C + hydrogen atom ([H])	4.173
C-H	[CH2]N(C)c1c(OCC)cn(CCCl)c1N + hydrogen atom ([H])	4.043
C-H	CCOc1cn([CH]CCl)c(N)c1N(C)C + hydrogen atom ([H])	3.908
C-C	methyl radical ([CH3]) + [CH2]Oc1cn(CCCl)c(N)c1N(C)C	3.826
C-Cl	[CH2]Cn1cc(OCC)c(N(C)C)c1N + chlorine atom ([Cl])	3.698
C-C	[CH2]n1cc(OCC)c(N(C)C)c1N + [CH2]Cl	3.512
N-H	CCOc1cn(CCCl)c([NH])c1N(C)C + hydrogen atom ([H])	3.297
C-N	CCOc1cn(CCCl)c(N)c1[N]C + methyl radical ([CH3])	2.730
C-N	CCOC1=C[N]C(N)=C1N(C)C + [CH2]CCl	2.662
C-O	ethyl radical ([CH2]C) + CN(C)c1c([O])cn(CCCl)c1N	2.439

### C#Cc1cncc([N+](=O)[O-])c1

bond	radicals formed	enthalpy of homolysis (eV)
C-C	[C]#C + O=[N+]([O-])c1c[c]cnc1	6.055
C-H	[C]#Cc1cncc([N+](=O)[O-])c1 + hydrogen atom ([H])	5.771
C-H	C#Cc1[c]c([N+](=O)[O-])cnc1 + hydrogen atom ([H])	5.058
C-H	C#Cc1cn[c]c([N+](=O)[O-])c1 + hydrogen atom ([H])	4.761
C-H	C#Cc1[c]ncc([N+](=O)[O-])c1 + hydrogen atom ([H])	4.737
C-N	C#Cc1c[c]cnc1 + O=[N+][O-]	3.078

### C=Cc1cccc(C(N)=O)c1C=C

bond	radicals formed	enthalpy of homolysis (eV)
C-C	vinyl radical ([CH]=C) + C=Cc1[c]cccc1C(N)=O	4.919
C-H	C=Cc1c[c]cc(C(N)=O)c1C=C + hydrogen atom ([H])	4.899
C-H	C=Cc1[c]ccc(C(N)=O)c1C=C + hydrogen atom ([H])	4.875
C-H	C=Cc1cc[c]c(C(N)=O)c1C=C + hydrogen atom ([H])	4.865
C-H	[CH]=Cc1cccc(C(N)=O)c1C=C + hydrogen atom ([H])	4.828
C-H	[CH]=Cc1c(C=C)cccc1C(N)=O + hydrogen atom ([H])	4.822
N-H	C=Cc1cccc(C([NH])=O)c1C=C + hydrogen atom ([H])	4.800
C-C	C=Cc1[c]c(C(N)=O)ccc1 + vinyl radical ([CH]=C)	4.741
C-H	C=[C]c1cccc(C(N)=O)c1C=C + hydrogen atom ([H])	4.428
C-H	C=[C]c1c(C=C)cccc1C(N)=O + hydrogen atom ([H])	4.318
C-C	C=Cc1[c]cccc1C=C + N[C]=O	4.229
C-N	C=Cc1cccc([C]=O)c1C=C + amino radical ([NH2])	4.195

### CC(=O)OCOC(=O)COC(C)=O

bond	radicals formed	enthalpy of homolysis (eV)
C-O	CC(=O)OCOC(=O)C[O] + acetyl radical (C[C]=O)	4.384
C-H	CC(=O)O[CH]OC(=O)COC(C)=O + hydrogen atom ([H])	4.354
C-H	[CH2]C(=O)OCOC(=O)COC(C)=O + hydrogen atom ([H])	4.274
C-H	[CH2]C(=O)OCC(=O)OCOC(C)=O + hydrogen atom ([H])	4.252
C-O	acetyl radical (C[C]=O) + CC(=O)OCC(=O)OC[O]	4.175
C-O	CC(=O)OC[O] + CC(=O)OC[C]=O	4.156
C-C	CC(=O)OCOC(=O)CO[C]=O + methyl radical ([CH3])	4.146
C-C	methyl radical ([CH3]) + CC(=O)OCC(=O)OCO[C]=O	4.086
C-H	CC(=O)O[CH]C(=O)OCOC(C)=O + hydrogen atom ([H])	3.998
C-O	[CH2]OC(C)=O + CC(=O)OCC([O])=O	3.954
C-C	CC(=O)OCO[C]=O + [CH2]OC(C)=O	3.916
C-O	CC([O])=O + [CH2]OC(=O)COC(C)=O	3.869
C-O	[CH2]C(=O)OCOC(C)=O + CC([O])=O	3.555

### CC(C)C1NCC(S)(C=O)c2cnnnc21

bond	radicals formed	enthalpy of homolysis (eV)
C-H	CC(C)C1NCC(S)(C=O)c2[c]nnnc21 + hydrogen atom ([H])	4.619
C-H	[CH2]C(C)C1NCC(S)(C=O)c2cnnnc21 + hydrogen atom ([H])	4.381
C-H	C[C](C)C1NCC(S)(C=O)c2cnnnc21 + hydrogen atom ([H])	4.231
N-H	CC(C)C1[N]CC(S)(C=O)c2cnnnc21 + hydrogen atom ([H])	4.218
C-H	CC(C)C1N[CH]C(S)(C=O)c2cnnnc21 + hydrogen atom ([H])	3.949
C-H	CC(C)C1NCC(S)([C]=O)c2cnnnc21 + hydrogen atom ([H])	3.931
C-C	methyl radical ([CH3]) + C[CH]C1NCC(S)(C=O)c2cnnnc21	3.863
S-H	CC(C)C1NCC([S])(C=O)c2cnnnc21 + hydrogen atom ([H])	3.830
C-H	CC(C)[C]1NCC(S)(C=O)c2cnnnc21 + hydrogen atom ([H])	3.238
C-C	isopropyl radical (C[CH]C) + O=CC1(S)CN[CH]c2nnncc21	2.943
C-C	CC(C)C1NC[C](S)c2cnnnc21 + formyl radical ([CH]=O)	2.797
C-S	CC(C)C1NC[C](C=O)c2cnnnc21 + sulfanyl radical ([SH])	2.519

### Cc1ccc(C=O)[nH]1

bond	radicals formed	enthalpy of homolysis (eV)
C-H	Cc1c[c]c(C=O)[nH]1 + hydrogen atom ([H])	5.185
C-H	Cc1[c]cc(C=O)[nH]1 + hydrogen atom ([H])	5.184
C-C	Cc1cc[c][nH]1 + formyl radical ([CH]=O)	4.845
C-C	methyl radical ([CH3]) + O=Cc1cc[c][nH]1	4.841
C-H	Cc1ccc([C]=O)[nH]1 + hydrogen atom ([H])	3.994
C-H	[CH2]c1ccc(C=O)[nH]1 + hydrogen atom ([H])	3.757

### O=C1C=CC=CC1

bond	radicals formed	enthalpy of homolysis (eV)
C-H	O=C1[C]=CC=CC1 + hydrogen atom ([H])	4.939
C-H	O=C1C=C[C]=CC1 + hydrogen atom ([H])	4.884
C-H	O=C1C=CC=[C]C1 + hydrogen atom ([H])	4.774
C-H	O=C1C=[C]C=CC1 + hydrogen atom ([H])	4.770
C-H	O=C1[CH]C=CC=C1 + hydrogen atom ([H])	3.015

### C#CCC(Cl)Cc1ccc(C#N)cc1

bond	radicals formed	enthalpy of homolysis (eV)
C-C	C#CCC(Cl)Cc1cc[c]cc1 + [C]#N	5.814
C-H	[C]#CCC(Cl)Cc1ccc(C#N)cc1 + hydrogen atom ([H])	5.791
C-C	[C]#C + [CH2]C(Cl)Cc1ccc(C#N)cc1	5.435
C-H	C#CCC(Cl)Cc1c[c]c(C#N)cc1 + hydrogen atom ([H])	4.962
C-H	C#CCC(Cl)Cc1[c]cc(C#N)cc1 + hydrogen atom ([H])	4.925
C-C	C#CCC([CH2])Cl + N#Cc1cc[c]cc1	4.518
C-H	C#CC[C](Cl)Cc1ccc(C#N)cc1 + hydrogen atom ([H])	4.204
C-H	C#CCC(Cl)[CH]c1ccc(C#N)cc1 + hydrogen atom ([H])	3.955
C-H	C#C[CH]C(Cl)Cc1ccc(C#N)cc1 + hydrogen atom ([H])	3.916
C-Cl	C#CC[CH]Cc1ccc(C#N)cc1 + chlorine atom ([Cl])	3.707
C-C	C#C[CH2] + N#Cc1ccc(C[CH]Cl)cc1	3.389
C-C	C#CC[CH]Cl + [CH2]c1ccc(C#N)cc1	3.346